## Reaction enthalpies from bond strengths (computed, gas phase, 298.15 K, bond dissociation enthalpies in kJ/mol, ±1.8 kJ/mol)

CC=CC=N + hydrogen chloride, Cl → chloromethane, CCl + C=CC=N: ΔH 44.6 kJ/mol
  broken: C-C in CC=CC=N 430.6, Cl-H in hydrogen chloride, Cl 431.1
  formed: C-Cl in chloromethane, CCl 349.7, C-H in C=CC=N 467.4